**Conformers, computed (gas phase, atoms numbered as in the SMILES, hydrogens last, ±0.004 eV)**

O=C[C@@H]1NC(=O)[C@H]1Oc1ccccc1:

conformer	shape	ΔE (eV)
1	O1-C2-C3-N4 -5°; C5-C7-O8-C9 -90°; C7-O8-C9-C10 29°	0.000
2	O1-C2-C3-N4 -156°; C5-C7-O8-C9 -177°; C7-O8-C9-C10 165°	0.048
3	O1-C2-C3-N4 -151°; C5-C7-O8-C9 52°; C7-O8-C9-C10 -76°	0.078

C#C[C@@H]1NC(=O)[C@@H]1C(F)F:

conformer	shape	ΔE (eV)
1	C5-C7-C8-F9 71°	0.000
2	C5-C7-C8-F9 -50°	0.031
3	C5-C7-C8-F9 -33°	0.049

C#C[C@@H]1NC(=O)[C@H]1C(F)F:

conformer	shape	ΔE (eV)
1	C5-C7-C8-F9 171°	0.000
2	C5-C7-C8-F9 165°	0.068
3	C5-C7-C8-F9 -73°	0.086

CO/C(Cc1ccc(C)cc1)=N/CCCO:

conformer	shape	ΔE (eV)
1	C1-O2-C3-C4 176°; O2-C3-C4-C5 -96°; C3-C4-C5-C6 68°; C3-N12-C13-C14 159°; N12-C13-C14-C15 59°; hydrogen bond O16-H···N12 1.95 Å	0.000
2	C1-O2-C3-C4 176°; O2-C3-C4-C5 -78°; C3-C4-C5-C6 -54°; C3-N12-C13-C14 -140°; N12-C13-C14-C15 -58°; hydrogen bond O16-H···N12 1.95 Å	0.025
3	C1-O2-C3-C4 178°; O2-C3-C4-C5 -107°; C3-C4-C5-C6 48°; C3-N12-C13-C14 -106°; N12-C13-C14-C15 178°	0.044
4	C1-O2-C3-C4 179°; O2-C3-C4-C5 32°; C3-C4-C5-C6 75°; C3-N12-C13-C14 -166°; N12-C13-C14-C15 -56°; hydrogen bond O16-H···N12 1.95 Å	0.078
5	C1-O2-C3-C4 -178°; O2-C3-C4-C5 96°; C3-C4-C5-C6 126°; C3-N12-C13-C14 -109°; N12-C13-C14-C15 70°	0.078